Conformers, computed (gas phase, atoms numbered as in the SMILES, hydrogens last, ±0.4 kJ/mol)

O=C(Cc1ccc(Cl)cc1)C(=O)CC1CCC1

conformer	shape	relative energy (kJ/mol)
1	O1-C2-C3-C4 108°; C2-C3-C4-C5 -71°; O1-C2-C11-O12 154°; C2-C11-C13-C14 -70°; C11-C13-C14-C15 -63°	0.0
2	O1-C2-C3-C4 101°; C2-C3-C4-C5 87°; O1-C2-C11-O12 154°; C2-C11-C13-C14 -85°; C11-C13-C14-C15 72°	1.2
3	O1-C2-C3-C4 -102°; C2-C3-C4-C5 79°; O1-C2-C11-O12 -166°; C2-C11-C13-C14 -174°; C11-C13-C14-C15 69°	5.9

C=C[C@@H](N=C=O)c1ccc(Cl)cc1

conformer	shape	relative energy (kJ/mol)
1	C1-C2-C3-N4 -4°; C2-C3-N4-C5 103°; C2-C3-C7-C8 129°	0.0
2	C1-C2-C3-N4 -5°; C2-C3-N4-C5 138°; C2-C3-C7-C8 128°	0.0
3	C1-C2-C3-N4 118°; C2-C3-N4-C5 -41°; C2-C3-C7-C8 61°	0.7
4	C1-C2-C3-N4 -125°; C2-C3-N4-C5 28°; C2-C3-C7-C8 90°	2.9
5	C1-C2-C3-N4 120°; C2-C3-N4-C5 123°; C2-C3-C7-C8 111°	5.3

Nc1ccc(C/C=C/CO)cc1

conformer	shape	relative energy (kJ/mol)
1	H13-N1-C2-C3 156°; C4-C5-C6-C7 68°; C5-C6-C7-C8 -121°; C7-C8-C9-O10 -119°; C8-C9-O10-H23 56°	0.0
2	H13-N1-C2-C3 -27°; C4-C5-C6-C7 88°; C5-C6-C7-C8 1°; C7-C8-C9-O10 119°; C8-C9-O10-H23 -52°	0.1
3	H13-N1-C2-C3 -27°; C4-C5-C6-C7 76°; C5-C6-C7-C8 -119°; C7-C8-C9-O10 120°; C8-C9-O10-H23 -55°	0.8
4	H13-N1-C2-C3 -27°; C4-C5-C6-C7 -89°; C5-C6-C7-C8 2°; C7-C8-C9-O10 7°; C8-C9-O10-H23 60°	1.9

Nc1ccc(C/C=C\CO)cc1

conformer	shape	relative energy (kJ/mol)
1	H13-N1-C2-C3 156°; C4-C5-C6-C7 132°; C5-C6-C7-C8 -58°; C7-C8-C9-O10 101°; C8-C9-O10-H23 -64°	0.0
2	H13-N1-C2-C3 -157°; C4-C5-C6-C7 85°; C5-C6-C7-C8 101°; C7-C8-C9-O10 -105°; C8-C9-O10-H23 48°	0.4
3	H13-N1-C2-C3 27°; C4-C5-C6-C7 101°; C5-C6-C7-C8 -88°; C7-C8-C9-O10 100°; C8-C9-O10-H23 -53°	0.4
4	H13-N1-C2-C3 157°; C4-C5-C6-C7 -88°; C5-C6-C7-C8 -110°; C7-C8-C9-O10 114°; C8-C9-O10-H23 -48°	0.7
5	H13-N1-C2-C3 27°; C4-C5-C6-C7 86°; C5-C6-C7-C8 -115°; C7-C8-C9-O10 115°; C8-C9-O10-H23 -48°	0.8

C=CN1CC[C@@H](F)CC1=O

conformer	shape	relative energy (kJ/mol)
1	C1-C2-N3-C4 -2°	0.0
2	C1-C2-N3-C4 -7°	11.7
3	C1-C2-N3-C4 4°	14.7
4	C1-C2-N3-C4 -174°	16.3
5	C1-C2-N3-C4 176°	25.2

C=C(C(=O)C(=O)OC)c1ncns1

conformer	shape	relative energy (kJ/mol)
1	C1-C2-C3-O4 -179°; C2-C3-C5-O6 51°; C3-C5-O7-C8 -176°; C1-C2-C9-N10 0°	0.0
2	C1-C2-C3-O4 23°; C2-C3-C5-O6 44°; C3-C5-O7-C8 -179°; C1-C2-C9-N10 -152°	11.4

19
C=C(C(=O)C(=O)OC)c1ncns1 conformer 1, 0.0 kJ/mol
C 0.756 1.568 -0.352
C -0.150 0.795 0.269
C -0.048 -0.678 0.285
O -0.877 -1.377 0.829
C 1.162 -1.347 -0.370
O 2.301 -1.033 -0.140
O 0.777 -2.335 -1.166
C 1.858 -3.076 -1.756
C -1.310 1.395 0.942
N -1.509 2.696 0.968
C -2.652 2.942 1.658
N -3.339 1.940 2.159
S -2.550 0.552 1.773
H 0.625 2.640 -0.356
H 1.622 1.139 -0.832
H 2.447 -3.549 -0.976
H 2.493 -2.413 -2.337
H 1.387 -3.816 -2.389
H -2.993 3.957 1.792

19
C=C(C(=O)C(=O)OC)c1ncns1 conformer 2, 11.4 kJ/mol
C -1.153 1.414 -2.416
C -0.563 0.851 -1.356
C -0.310 -0.627 -1.371
O -0.222 -1.262 -2.392
C -0.318 -1.330 -0.017
O -1.169 -1.093 0.801
O 0.641 -2.234 0.088
C 0.646 -2.940 1.338
C -0.108 1.608 -0.191
N 0.893 1.219 0.564
C 1.081 2.148 1.542
N 0.305 3.206 1.596
S -0.775 3.086 0.360
H -1.328 2.480 -2.468
H -1.455 0.798 -3.250
H 0.733 -2.235 2.160
H -0.272 -3.512 1.447
H 1.507 -3.596 1.296
H 1.866 2.018 2.270